**Bond dissociation enthalpy by substituent (calculated, isolated molecules, 298.15 K, ±0.5 kcal/mol)**

substituent,molecule,product,bond dissociation enthalpy (kcal/mol)
isopropyl,CC(C)COC(=O)NCC(F)(F)F,CC(C)COC(=O)N[CH]C(F)(F)F + [H],94.8
ethyl,CCCOC(=O)NCC(F)(F)F,CCCOC(=O)N[CH]C(F)(F)F + [H],94.9
ethynyl,C#CCOC(=O)NCC(F)(F)F,C#CCOC(=O)N[CH]C(F)(F)F + [H],95.2
hydroxymethyl,O=C(NCC(F)(F)F)OCCO,O=C(N[CH]C(F)(F)F)OCCO + [H],95.5
carboxy,O=C(O)COC(=O)NCC(F)(F)F,O=C(O)COC(=O)N[CH]C(F)(F)F + [H],95.5

substituent,molecule,product,bond dissociation enthalpy (kcal/mol)
phenyl,C#Cc1ccc(-c2ccccc2)nn1,C#Cc1[c]cc(-c2ccccc2)nn1 + [H],111.9
amino,C#Cc1ccc(N)nn1,C#Cc1[c]cc(N)nn1 + [H],112.1
methylthio,C#Cc1ccc(SC)nn1,C#Cc1[c]cc(SC)nn1 + [H],112.3
hydroxy,C#Cc1ccc(O)nn1,C#Cc1[c]cc(O)nn1 + [H],112.8
carbamoyl,C#Cc1ccc(C(N)=O)nn1,C#Cc1[c]cc(C(N)=O)nn1 + [H],112.8

substituent,molecule,product,bond dissociation enthalpy (kcal/mol)
acetamido,CC(=O)NN1CCN(OC(C)=O)CC1,CC(=O)NN1C[CH]N(OC(C)=O)CC1 + [H],95.4
methoxy,CON1CCN(OC(C)=O)CC1,CON1C[CH]N(OC(C)=O)CC1 + [H],96.1
acetyl,CC(=O)ON1CCN(C(C)=O)CC1,CC(=O)ON1[CH]CN(C(C)=O)CC1 + [H],96.8
formyl,CC(=O)ON1CCN(C=O)CC1,CC(=O)ON1[CH]CN(C=O)CC1 + [H],96.8
cyano,CC(=O)ON1CCN(C#N)CC1,CC(=O)ON1[CH]CN(C#N)CC1 + [H],97.6